Deprotonation enthalpies of C#Cc1c[nH]c2cc(C3CC3)ccc12 (computed, isolated molecules, 298.15 K, from a machine-learned potential, ±0.6 kcal/mol):

| ion formed | atom | deprotonation enthalpy (kcal/mol) |
| --- | --- | --- |
| C#Cc1c[n-]c2cc(C3CC3)ccc12 | N | 341.1 |
| [C-]#Cc1c[nH]c2cc(C3CC3)ccc12 | C | 374.8 |